## Electron affinities of radicals (computed, isolated molecules, 298.15 K, from a machine-learned potential, ±2 kJ/mol)

{"radical": "CC(C)(C)c1ccc([NH])cc1", "anion": "CC(C)(C)c1ccc([NH-])cc1", "electron_affinity_kj_per_mol": 152.3}
{"radical": "CC(C)c1ccc([CH]C(=O)O)cc1", "anion": "CC(C)c1ccc([CH-]C(=O)O)cc1", "electron_affinity_kj_per_mol": 195.1}
{"radical": "CC(C)c1ccc(C[O])cc1", "anion": "CC(C)c1ccc(C[O-])cc1", "electron_affinity_kj_per_mol": 205.3}
{"radical": "[CH2]S(=O)(=O)c1ccc(C(C)(C)C)cc1", "anion": "[CH2-]S(=O)(=O)c1ccc(C(C)(C)C)cc1", "electron_affinity_kj_per_mol": 224.3}
{"radical": "CN(C)c1ccc(C([NH])=O)cc1", "anion": "CN(C)c1ccc(C([NH-])=O)cc1", "electron_affinity_kj_per_mol": 276.4}
{"radical": "CC(C)c1ccc(CC([O])=O)cc1", "anion": "CC(C)c1ccc(CC(=O)[O-])cc1", "electron_affinity_kj_per_mol": 339.0}
{"radical": "CC(C)(C)c1ccc(C([O])=O)cc1", "anion": "CC(C)(C)c1ccc(C(=O)[O-])cc1", "electron_affinity_kj_per_mol": 343.6}
{"radical": "CC(C)(C)c1ccc(OS([O])(=O)=O)cc1", "anion": "CC(C)(C)c1ccc(OS(=O)(=O)[O-])cc1", "electron_affinity_kj_per_mol": 485.4}